Bond strengths, computed (isolated molecules, 298.15 K, ±0.5 kcal/mol):

C=CC(C#CC)OC=Cc1ccc(C)cc1

bond: radicals formed | bond dissociation enthalpy (kcal/mol)
- C-C: vinyl radical ([CH]=C) + CC#C[CH]OC=Cc1ccc(C)cc1 | 86.1
- C-C: C=C[CH]OC=Cc1ccc(C)cc1 + [C]#CC | 105.1
- C-C: [C]#CC(C=C)OC=Cc1ccc(C)cc1 + methyl radical ([CH3]) | 126.3
- C-O: C=C[CH]C#CC + Cc1ccc(C=C[O])cc1 | 32.6
- C-O: C=CC([O])C#CC + [CH]=Cc1ccc(C)cc1 | 101.1
- C-C: [CH]=COC(C#CC)C=C + Cc1cc[c]cc1 | 117.9
- C-C: C=CC(C#CC)OC=Cc1cc[c]cc1 + methyl radical ([CH3]) | 103.2
- C-H: [CH]=CC(C#CC)OC=Cc1ccc(C)cc1 + hydrogen atom ([H]) | 111.9
- C-H: C=[C]C(C#CC)OC=Cc1ccc(C)cc1 + hydrogen atom ([H]) | 110.5
- C-H: C=C[C](C#CC)OC=Cc1ccc(C)cc1 + hydrogen atom ([H]) | 74.2
- C-H: [CH2]C#CC(C=C)OC=Cc1ccc(C)cc1 + hydrogen atom ([H]) | 91.4
- C-H: C=CC(C#CC)O[C]=Cc1ccc(C)cc1 + hydrogen atom ([H]) | 107.5
- C-H: C=CC(C#CC)OC=[C]c1ccc(C)cc1 + hydrogen atom ([H]) | 103.6
- C-H: C=CC(C#CC)OC=Cc1[c]cc(C)cc1 + hydrogen atom ([H]) | 111.7
- C-H: C=CC(C#CC)OC=Cc1c[c]c(C)cc1 + hydrogen atom ([H]) | 112.2
- C-H: [CH2]c1ccc(C=COC(C#CC)C=C)cc1 + hydrogen atom ([H]) | 87.9

CCNC(=O)OCC=O

- C-C: methyl radical ([CH3]) + [CH2]NC(=O)OCC=O | 84.7
- C-N: ethyl radical ([CH2]C) + [NH]C(=O)OCC=O | 96.8
- C-N: CC[NH] + O=[C]OCC=O | 104.0
- C-O: CCN[C]=O + [O]CC=O | 99.7
- C-O: CCNC([O])=O + [CH2]C=O | 80.3
- C-C: [CH2]OC(=O)NCC + formyl radical ([CH]=O) | 81.1
- C-H: [CH2]CNC(=O)OCC=O + hydrogen atom ([H]) | 102.4
- C-H: C[CH]NC(=O)OCC=O + hydrogen atom ([H]) | 94.9
- N-H: CC[N]C(=O)OCC=O + hydrogen atom ([H]) | 107.7
- C-H: CCNC(=O)O[CH]C=O + hydrogen atom ([H]) | 87.4
- C-H: CCNC(=O)OC[C]=O + hydrogen atom ([H]) | 89.4

c1nncc2c1CCCCC2

- C-H: [c]1nncc2c1CCCCC2 + hydrogen atom ([H]) | 108.4
- C-H: [CH]1CCCCc2cnncc21 + hydrogen atom ([H]) | 90.6
- C-H: [CH]1CCCc2cnncc2C1 + hydrogen atom ([H]) | 98.6
- C-H: [CH]1CCc2cnncc2CC1 + hydrogen atom ([H]) | 98.9